Geometry and vibrations, computed (isolated molecules, Å, at the energy minimum):

CO/C(CBr)=N/Cc1ccc([N+](=O)[O-])cc1, C10H11BrN2O3

Frequencies (harmonic, cm-1): 9, 12, 39, 54, 72, 90, 106, 176, 195, 205, 229, 271, 278, 283, 361, 418, 444, 468, 471, 529, 545, 635, 660, 673, 690, 747, 750, 821, 848, 853, 863, 875, 920, 978, 998, 1009, 1034, 1048, 1106, 1121, 1134, 1160, 1186, 1192, 1224, 1225, 1247, 1275, 1309, 1338, 1350, 1386, 1396, 1447, 1470, 1476, 1490, 1492, 1509, 1535, 1584, 1652, 1656, 1730, 2992, 3034, 3058, 3123, 3136, 3177, 3177, 3198, 3221, 3235, 3236
Zero-point energy: 128.6 kcal/mol
Entropy at 298.15 K (vibrations below 60 cm^-1 counted as 60): 538.6 J/(mol K)
Rotational constants (GHz): 0.885, 0.140, 0.125

27
C10H11BrN2O3
C -3.55 1.06 -1.12
C 1.69 -1.45 2.65
H -0.33 -1.27 3.32
C 2.63 -1.22 1.66
N 2.12 -2.10 3.90
O 1.28 -2.30 4.76
H -3.27 1.60 -0.22
O -2.73 1.47 -2.22
H -4.56 1.29 -1.42
H -3.42 -0.01 -0.94
O 3.30 -2.40 4.00
H -1.25 2.38 -3.88
N -0.94 0.72 -1.03
H 1.05 1.40 -1.04
H 0.32 2.01 -3.10
C 0.36 -1.08 2.52
H 3.65 -1.53 1.81
C -0.04 -0.46 1.34
C 0.88 -0.22 0.32
Br -0.45 0.11 -4.49
C -1.42 1.24 -2.08
C 0.48 0.46 -0.97
H 0.80 -0.17 -1.81
C -0.68 1.65 -3.32
H -1.06 -0.16 1.20
C 2.21 -0.61 0.49
H 2.93 -0.43 -0.30

O=NOc1ccc(Cl)o1, C4H2ClNO3

Frequencies (harmonic, cm-1): 41, 106, 147, 212, 258, 323, 409, 476, 507, 610, 628, 685, 790, 833, 856, 956, 997, 1029, 1179, 1230, 1275, 1380, 1560, 1643, 1826, 3274, 3285
Zero-point energy: 37.9 kcal/mol
Entropy at 298.15 K (vibrations below 60 cm^-1 counted as 60): 378.8 J/(mol K)
Rotational constants (GHz): 3.845, 0.692, 0.613

11
C4H2ClNO3
C 0.57 -0.06 1.59
C -0.41 0.30 -0.37
C 1.48 0.39 0.69
O -1.18 0.46 -1.45
C -0.67 -0.12 0.89
Cl 3.13 0.71 0.81
H 0.77 -0.30 2.62
H -1.63 -0.43 1.27
O 0.91 0.61 -0.52
O -1.81 -0.71 -3.23
N -1.16 -0.86 -2.30

CN(C)[C@@H]1C[C@H](C(F)(F)F)CC[C@@H]1Br, C9H15BrF3N

Frequencies (harmonic, cm-1): 46, 55, 66, 106, 121, 161, 166, 219, 240, 251, 294, 315, 327, 349, 377, 412, 443, 484, 494, 534, 548, 573, 594, 670, 721, 803, 847, 893, 922, 943, 961, 990, 1067, 1071, 1083, 1097, 1103, 1123, 1139, 1150, 1171, 1189, 1206, 1232, 1243, 1270, 1287, 1297, 1311, 1324, 1337, 1359, 1371, 1384, 1395, 1405, 1434, 1444, 1476, 1484, 1494, 1498, 1509, 1512, 1514, 1528, 2845, 2930, 2938, 3018, 3037, 3061, 3067, 3094, 3099, 3102, 3113, 3130, 3132, 3140, 3150
Zero-point energy: 150.5 kcal/mol
Entropy at 298.15 K (vibrations below 60 cm^-1 counted as 60): 501.5 J/(mol K)
Rotational constants (GHz): 0.729, 0.337, 0.272

29
C9H15BrF3N
H -3.00 -1.52 0.20
H -2.23 0.96 0.50
H 1.32 -1.28 -0.38
H -1.01 -3.54 1.12
C -2.46 -1.48 1.15
C -1.14 0.97 0.50
N -1.02 -1.47 0.98
C 0.87 2.14 -0.51
F 3.32 1.72 -1.94
H 1.17 2.91 -1.21
H 0.49 -2.87 0.52
F 3.50 1.03 0.09
H -1.04 3.04 -0.06
H 1.30 2.39 0.47
H -1.07 1.90 -1.40
C -0.65 2.09 -0.41
H -0.92 -2.96 -0.55
F 3.36 -0.39 -1.53
H -2.79 -0.60 1.71
C 0.94 -0.33 -0.01
H 1.02 0.57 -1.96
Br -0.70 1.39 2.37
C -0.58 -0.39 0.10
C 2.90 0.78 -1.08
C -0.59 -2.77 0.48
H -2.73 -2.35 1.74
H -0.99 -0.56 -0.92
H 1.35 -0.17 0.99
C 1.39 0.78 -0.95

CN(C)[C@@H]1C[C@H](C(F)(F)F)CC[C@H]1Br, C9H15BrF3N

Frequencies (harmonic, cm-1): 43, 51, 62, 115, 123, 131, 179, 212, 235, 245, 252, 271, 303, 361, 368, 399, 439, 453, 469, 487, 534, 572, 603, 694, 736, 808, 845, 889, 895, 952, 987, 1006, 1049, 1074, 1084, 1094, 1115, 1126, 1139, 1152, 1165, 1187, 1204, 1220, 1234, 1274, 1293, 1310, 1315, 1320, 1332, 1359, 1371, 1379, 1386, 1420, 1431, 1449, 1476, 1489, 1493, 1498, 1503, 1509, 1516, 1527, 2948, 2957, 3022, 3038, 3041, 3045, 3052, 3072, 3079, 3090, 3103, 3105, 3111, 3120, 3125
Zero-point energy: 150.3 kcal/mol
Entropy at 298.15 K (vibrations below 60 cm^-1 counted as 60): 507.8 J/(mol K)
Rotational constants (GHz): 0.850, 0.271, 0.225

29
C9H15BrF3N
N 0.94 1.67 -0.90
H 1.95 2.24 0.91
C -0.10 0.81 -0.36
H -0.22 -0.57 -2.03
H -2.57 -1.22 -1.68
H -0.81 1.47 0.15
H 2.69 1.71 -2.02
H 2.71 0.47 -0.76
C 0.40 -0.24 0.65
H -1.42 -0.34 1.79
F 0.39 -1.39 3.28
C -0.76 -1.03 1.25
H 2.05 3.37 -0.44
C -0.88 0.08 -1.46
H 1.08 -0.93 0.15
F -1.27 -2.69 2.85
C -0.26 -2.01 2.28
Br -1.58 1.35 -2.76
H -2.39 -2.27 0.57
H -2.74 -0.02 -0.41
H 0.53 3.21 0.45
H 1.73 0.25 -2.23
H -0.90 -2.47 -0.33
H 0.97 0.26 1.44
F 0.58 -2.91 1.77
C -1.55 -1.73 0.15
C -2.03 -0.72 -0.88
C 1.39 2.66 0.06
C 2.07 0.98 -1.49